Bonds broken and formed (computed, gas phase, 298.15 K, bond dissociation enthalpies in kJ/mol, ±2 kJ/mol)

FC(F)(F)c1cn[nH]c1 + [H][H] → FC(F)F + c1cn[nH]c1: ΔH -24 kJ/mol
  broken: C-C in FC(F)(F)c1cn[nH]c1 492, H-H in [H][H] 435
  formed: C-H in FC(F)F 446, C-H in c1cn[nH]c1 505

FC(F)(F)c1cnns1 + OO → OC(F)(F)F + Oc1cnns1: ΔH -269 kJ/mol
  broken: C-C in FC(F)(F)c1cnns1 464, O-O in OO 210
  formed: C-O in OC(F)(F)F 480, C-O in Oc1cnns1 463